Acidities (computed, gas phase, 298.15 K, ±0.6 kcal/mol)

COC(=O)CN(C)C(=O)C[N+](=O)[O-]

ion formed	atom	deprotonation enthalpy (kcal/mol)
COC(=O)CN(C)C(=O)[CH-][N+](=O)[O-]	C	336.6
COC(=O)[CH-]N(C)C(=O)C[N+](=O)[O-]	C	343.5

COC(=O)CN(C)C(=O)Cc1ccccc1

ion formed	atom	deprotonation enthalpy (kcal/mol)
COC(=O)[CH-]N(C)C(=O)Cc1ccccc1	C	355.2
COC(=O)CN(C)C(=O)[CH-]c1ccccc1	C	355.9

COCC(=O)N(C)CC(C)(C)C

ion formed	atom	deprotonation enthalpy (kcal/mol)
CO[CH-]C(=O)N(C)CC(C)(C)C	C	373.1